**Isomers (calculated, isolated molecules, 298.15 K)**

C11H20O (±0.9 kJ/mol)

| isomer | ΔH relative to the lowest isomer listed (kJ/mol) |
| --- | --- |
| CC[C@@H]1CC[C@H](CC(C)=O)CC1 | 7.4 |
| CC[C@@H]1CC[C@@H](CC(C)=O)CC1 | 0.0 |

C7H12F2O2S4 (±1 kJ/mol)

| isomer | ΔH relative to the lowest isomer listed (kJ/mol) |
| --- | --- |
| CS[C@H]1SCSC[C@@H]1C(F)(F)S(C)(=O)=O | 11.4 |
| CS[C@H]1SCSC[C@H]1C(F)(F)S(C)(=O)=O | 0.0 |

C14H22N3O2P (±1.3 kJ/mol)

| isomer | ΔH relative to the lowest isomer listed (kJ/mol) |
| --- | --- |
| CP(C)[C@H]1CO[C@](C)(C(=O)[C@H]2CCc3[nH]nnc3C2)C1 | 6.0 |
| CP(C)[C@H]1CO[C@@](C)(C(=O)[C@H]2CCc3[nH]nnc3C2)C1 | 3.0 |
| CP(C)[C@H]1CO[C@@](C)(C(=O)[C@@H]2CCc3[nH]nnc3C2)C1 | 1.7 |
| CP(C)[C@H]1CO[C@](C)(C(=O)[C@@H]2CCc3[nH]nnc3C2)C1 | 0.0 |

C12H12 (±2 kJ/mol)

| isomer | ΔH relative to the lowest isomer listed (kJ/mol) |
| --- | --- |
| C#Cc1cccc(C2CCC2)c1 | 150.0 |
| C#C[C@H](CC=C)c1ccccc1 | 147.5 |
| C=Cc1cccc(CC#CC)c1 | 120.2 |
| Cc1ccc(C2C=CC=C2)cc1 | 0.0 |

C16H25N5S (±1.3 kJ/mol)

| isomer | ΔH relative to the lowest isomer listed (kJ/mol) |
| --- | --- |
| C1CCc2nnc(CN[C@H]3C[C@H]4SCC[C@@H]4CN3)nc2CC1 | 2.5 |
| C1CCc2nnc(CN[C@H]3C[C@H]4SCC[C@H]4CN3)nc2CC1 | 0.4 |
| C1CCc2nnc(CN[C@H]3C[C@@H]4SCC[C@H]4CN3)nc2CC1 | 0.2 |
| C1CCc2nnc(CN[C@H]3C[C@@H]4SCC[C@@H]4CN3)nc2CC1 | 0.0 |

C7H14O2 (±0.8 kJ/mol)

| isomer | ΔH relative to the lowest isomer listed (kJ/mol) |
| --- | --- |
| C=CC[C@H](O)[C@H](O)CC | 4.4 |
| C=CC[C@H](O)[C@@H](O)CC | 0.0 |

C8H9F3N2O2S (±3 kJ/mol)

| isomer | ΔH relative to the lowest isomer listed (kJ/mol) |
| --- | --- |
| Nc1cccc(S(=O)(=O)NCC(F)(F)F)c1 | 27.7 |
| N[C@H](OC(F)(F)F)C(=O)NCc1cccs1 | 0.0 |

C8H11F3N6S (±1.2 kJ/mol)

| isomer | ΔH relative to the lowest isomer listed (kJ/mol) |
| --- | --- |
| NN[C@H]1CN(C(F)(F)F)C[C@H]1/N=C\c1ncsn1 | 7.1 |
| NN[C@H]1CN(C(F)(F)F)C[C@@H]1/N=C\c1ncsn1 | 6.5 |
| NN[C@H]1CN(C(F)(F)F)C[C@@H]1/N=C/c1ncsn1 | 1.3 |
| NN[C@H]1CN(C(F)(F)F)C[C@H]1/N=C/c1ncsn1 | 0.0 |